Computed enthalpies of isomers (gas phase, 298.15 K)

**C7H10N2O2 (±0.9 kJ/mol)**

isomer: relative enthalpy (kJ/mol)
C=C(/C=C\NC(C)=O)C(N)=O: 0.0
C=C(/C=C/NC(C)=O)C(N)=O: 12.3

**C6H9NOSSi (±1.9 kJ/mol)**

CC(=O)Nc1ccc([SiH3])s1: 0.0
C[S@](=O)c1ncccc1[SiH3]: 112.9
O=N[C@H](C[SiH3])c1cccs1: 268.0

**C8H14N2 (±0.8 kJ/mol)**

CN(C)[C@@H]1C=C[C@@H](N)C=C1: 0.0
CN(C)[C@@H]1C=C[C@H](N)C=C1: 0.3

**C12H14 (±2 kJ/mol)**

C=C(C)c1cccc(C(=C)C)c1: 0.0
C=CCc1cccc(CC=C)c1: 34.4
C=C(C)c1cccc(C2CC2)c1: 39.7
CC#Cc1cccc(C(C)C)c1: 47.4
C=CCc1cccc(C2CC2)c1: 56.8
c1cc(C2CC2)cc(C2CC2)c1: 79.4

**C11H13NO3 (±3 kJ/mol)**

C[C@H](CC=O)OC(=O)Cc1ccncc1: 0.0
N#Cc1ccc([C@H](O)[C@@H](O)CCO)cc1: 26.8
CC(C)c1cccc(C(=O)C[N+](=O)[O-])c1: 242.4
CCCO/C=C/c1ccc([N+](=O)[O-])cc1: 316.3

**C13H15NO (±1 kJ/mol)**

N#C[C@H]1CCC[C@H](Cc2ccccc2)O1: 0.0
N#C[C@H]1CCC[C@@H](Cc2ccccc2)O1: 2.1

**C6H8F3NO2 (±0.9 kJ/mol)**

C=C[C@H](N/C=C\O)OC(F)(F)F: 0.0
C=C[C@H](N/C=C/O)OC(F)(F)F: 16.7

**C5H7NO3S (±0.8 kJ/mol)**

C[S@](=O)[C@H]1CC(=O)NC1=O: 0.0
C[S@](=O)[C@@H]1CC(=O)NC1=O: 0.6